**Computed electron affinities of radicals (isolated molecules, 298.15 K, machine-learned potential, ±0.02 eV)**

| radical | anion | electron affinity (eV) |
| --- | --- | --- |
| [NH]Cc1csc(Br)n1 | [NH-]Cc1csc(Br)n1 | 1.090 |
| CSCN(C)C(=O)[CH]N | CSCN(C)C(=O)[CH-]N | 1.160 |
| CSCN(C)C(=O)C[NH] | CSCN(C)C(=O)C[NH-] | 1.404 |